**Calculated reaction thermochemistry (gas phase, 298.15 K, from a machine-learned potential, ±3 kJ/mol)**

reaction	ΔH (kJ/mol)	ΔG (kJ/mol)
CSC1(F)C(N)CC1C(=O)O + [H][H] → CSC(F)C(CCN)C(=O)O	-104	-71
CSC1(F)C(N)CC1C(=O)O + C → CSC1(F)C(C)CC1N + O=CO	36	29
CSC1(F)C(N)CC1C(=O)O + [H][H] → CSC(F)C(N)CCC(=O)O	-124	-94
CSC1(F)C(N)CC1C(=O)O + OO → CS(=O)C1(F)C(N)CC1C(=O)O + O	-202	-197
CSC1(F)C(N)CC1C(=O)O + ClCl → CSC1(F)C(C(=O)O)CC1(N)Cl + Cl	-123	-118
CSC1(F)C(N)CC1C(=O)O + ClCl → CSC1(F)C(N)C(Cl)C1C(=O)O + Cl	-118	-118
CSC1(F)C(N)CC1C(=O)O + CN → CNC(=O)C1CC(N)C1(F)SC + O	-30	-26
CSC1(F)C(N)CC1C(=O)O → CSC1(F)CCC1N + O=C=O	-25	-69